# Computed enthalpies of isomers (gas phase, 298.15 K)

## C12H17FN4O3S (±4 kJ/mol)

isomer: enthalpy above the lowest of these (kJ/mol)
CC(=O)N[C@H]1CCC[C@H](S(=O)(=O)Nc2cccnc2F)N1: 0.0
NC(=O)c1[nH]nc(F)c1S(=O)(=O)C/C=N/C1CCCCC1: 89.7

## C11H9F3N4O2 (±4 kJ/mol)

Cc1cnc(Nc2cc[nH]c2C=O)c(OC(F)(F)F)n1: 0.0
FC(F)(F)[C@H]1COc2ccnc(OCn3cnnc3)c21: 83.8
NCc1occc1/N=N/c1ccc(OC(F)(F)F)cn1: 208.6
O/N=C/c1cc(COc2[nH]c(F)cc2C(F)F)ncn1: 275.8
Cc1cccc(/N=C/c2conn2)c1NOC(F)(F)F: 336.8

## C16H18NO3PS (±1.3 kJ/mol)

C#CC[P@](CC[C@H]1C[C@@H](C(C)=O)S1)c1cccc([N+](=O)[O-])c1: 0.0
C#CC[P@](CC[C@@H]1C[C@H](C(C)=O)S1)c1cccc([N+](=O)[O-])c1: 0.7
C#CC[P@](CC[C@@H]1C[C@@H](C(C)=O)S1)c1cccc([N+](=O)[O-])c1: 5.6
C#CC[P@](CC[C@H]1C[C@H](C(C)=O)S1)c1cccc([N+](=O)[O-])c1: 10.9